**Conformers of O[C@@H]1CC[C@@H](OC(F)(F)F)C1 (calculated, isolated molecules, atoms numbered as in the SMILES, hydrogens last, ±0.1 kcal/mol)**

conformer: shape | ΔE (kcal/mol)
1: H12-O1-C2-C3 -65°; C4-C5-O6-C7 -149°; C5-O6-C7-F8 65° | 0.00
2: H12-O1-C2-C3 -64°; C4-C5-O6-C7 -95°; C5-O6-C7-F8 -64° | 0.09
3: H12-O1-C2-C3 176°; C4-C5-O6-C7 -153°; C5-O6-C7-F8 65° | 0.29
4: H12-O1-C2-C3 176°; C4-C5-O6-C7 -92°; C5-O6-C7-F8 175° | 0.52
5: H12-O1-C2-C3 57°; C4-C5-O6-C7 -92°; C5-O6-C7-F8 -64° | 1.83